Conformers (computed, isolated molecules, atoms numbered as in the SMILES, hydrogens last, machine-learned potential, ±0.4 kJ/mol):

**Cc1cc(NCCO)cc(O[C@H]2S[C@@H]3NCCC[C@H]32)n1**

conformer,shape,ΔE (kJ/mol)
1,C3-C4-N5-C6 23°; C4-N5-C6-C7 70°; N5-C6-C7-O8 63°; C6-C7-O8-H30 -168°; C9-C10-O11-C12 179°; S13 on C14 equatorial; C12 on C19 equatorial,0.0
2,C3-C4-N5-C6 19°; C4-N5-C6-C7 176°; N5-C6-C7-O8 -56°; C6-C7-O8-H30 -71°; C9-C10-O11-C12 180°; S13 on C14 equatorial; C12 on C19 equatorial,0.7
3,C3-C4-N5-C6 -9°; C4-N5-C6-C7 86°; N5-C6-C7-O8 -174°; C6-C7-O8-H30 -73°; C9-C10-O11-C12 178°; S13 on C14 equatorial; C12 on C19 equatorial,7.1
4,C3-C4-N5-C6 -165°; C4-N5-C6-C7 179°; N5-C6-C7-O8 -59°; C6-C7-O8-H30 174°; C9-C10-O11-C12 -177°,11.4
5,C3-C4-N5-C6 -165°; C4-N5-C6-C7 179°; N5-C6-C7-O8 -58°; C6-C7-O8-H30 175°; C9-C10-O11-C12 -177°,16.6

**Cc1cc(NCCO)cc(O[C@H]2S[C@@H]3NCCC[C@@H]32)n1**

conformer,shape,ΔE (kJ/mol)
1,C3-C4-N5-C6 -165°; C4-N5-C6-C7 -170°; N5-C6-C7-O8 63°; C6-C7-O8-H30 -43°; C9-C10-O11-C12 -176°; S13 on C14 axial; C12 on C19 axial,0.0
2,C3-C4-N5-C6 -17°; C4-N5-C6-C7 -178°; N5-C6-C7-O8 178°; C6-C7-O8-H30 70°; C9-C10-O11-C12 -176°; S13 on C14 axial; C12 on C19 axial,10.3
3,C3-C4-N5-C6 -16°; C4-N5-C6-C7 -70°; N5-C6-C7-O8 176°; C6-C7-O8-H30 70°; C9-C10-O11-C12 -178°; S13 on C14 axial; C12 on C19 axial,12.1
4,C3-C4-N5-C6 -25°; C4-N5-C6-C7 -70°; N5-C6-C7-O8 -63°; C6-C7-O8-H30 169°; C9-C10-O11-C12 -178°,14.4
5,C3-C4-N5-C6 20°; C4-N5-C6-C7 -171°; N5-C6-C7-O8 63°; C6-C7-O8-H30 -44°; C9-C10-O11-C12 -171°; S13 on C14 equatorial; C12 on C19 axial,22.7

**NC(=O)[C@H]1C(=O)NC(=O)[C@H]1C(N)=O**

conformer,shape,ΔE (kJ/mol)
1,H14-N1-C2-O3 170°; N1-C2-C4-C5 29°; C8-C10-C11-N12 -107°; C10-C11-N12-H19 -175°; hydrogen bond N1-H···O6 2.03 Å,0.0
2,H14-N1-C2-O3 159°; N1-C2-C4-C5 -71°; C8-C10-C11-N12 -18°; C10-C11-N12-H19 -7°; hydrogen bond N12-H···O9 2.01 Å,26.1

**NC(=O)[C@H]1C(=O)NC(=O)[C@@H]1C(N)=O**

conformer,shape,ΔE (kJ/mol)
1,H14-N1-C2-O3 165°; N1-C2-C4-C5 54°; C8-C10-C11-N12 54°; C10-C11-N12-H19 -17°; hydrogen bond N1-H···O6 2.18 Å; hydrogen bond N12-H···O9 2.18 Å,0.0
2,H14-N1-C2-O3 -165°; N1-C2-C4-C5 158°; C8-C10-C11-N12 35°; C10-C11-N12-H19 -9°; hydrogen bond N1-H···O13 2.19 Å; hydrogen bond N12-H···O9 2.04 Å,9.6

**O=C(O[C@H]1C[C@H]2OCCC[C@H]2N1)[C@@H]1Cc2nncnc2S1**

conformer,shape,ΔE (kJ/mol)
1,O1-C2-O3-C4 4°; C2-O3-C4-C5 76°; O1-C2-C13-C14 -120°,0.0
2,O1-C2-O3-C4 -13°; C2-O3-C4-C5 167°; O1-C2-C13-C14 -160°; C5 on C6 axial; N12 on C11 equatorial,12.0
3,O1-C2-O3-C4 -6°; C2-O3-C4-C5 172°; O1-C2-C13-C14 129°; C5 on C6 axial; N12 on C11 equatorial,23.8
4,O1-C2-O3-C4 4°; C2-O3-C4-C5 74°; O1-C2-C13-C14 16°,36.0
5,O1-C2-O3-C4 0°; C2-O3-C4-C5 -69°; O1-C2-C13-C14 6°; C5 on C6 equatorial; N12 on C11 axial; hydrogen bond N12-H···O1 2.16 Å,37.4

**C#CC/C=C/C=C\OC**

conformer,shape,ΔE (kJ/mol)
1,C2-C3-C4-C5 1°; C4-C5-C6-C7 -179°; C6-C7-O8-C9 -172°,0.0
2,C2-C3-C4-C5 -124°; C4-C5-C6-C7 179°; C6-C7-O8-C9 171°,1.3
3,C2-C3-C4-C5 -125°; C4-C5-C6-C7 180°; C6-C7-O8-C9 -171°,1.3
4,C2-C3-C4-C5 0°; C4-C5-C6-C7 -180°; C6-C7-O8-C9 -1°,9.1
5,C2-C3-C4-C5 -120°; C4-C5-C6-C7 -178°; C6-C7-O8-C9 0°,13.4

19
C#CC/C=C/C=C\OC conformer 1, 0.0 kJ/mol
C 1.2214 1.4683 -3.0419
C 1.8896 0.7576 -2.3347
C 2.6906 -0.1034 -1.4690
C 1.9684 -0.6079 -0.2499
C 0.6966 -0.3374 0.0681
C 0.0533 -0.8503 1.2614
C -1.2227 -0.6072 1.5903
O -2.0417 0.1347 0.8032
C -3.2926 0.4348 1.3962
H 0.6359 2.0933 -3.6688
H 3.5846 0.4432 -1.1584
H 3.0509 -0.9538 -2.0534
H 2.5585 -1.2411 0.4041
H 0.1065 0.2937 -0.5845
H 0.6238 -1.4721 1.9374
H -1.6677 -1.0073 2.4942
H -3.8749 0.9629 0.6487
H -3.8159 -0.4789 1.6836
H -3.1647 1.0708 2.2734

19
C#CC/C=C/C=C\OC conformer 2, 1.3 kJ/mol
C 2.0163 -4.1245 1.1506
C 1.4623 -3.4434 0.3250
C 0.8089 -2.5929 -0.6725
C 1.1532 -1.1420 -0.4926
C 0.2374 -0.1780 -0.3343
C 0.5702 1.2220 -0.1641
C -0.3374 2.1967 -0.0202
O -1.6715 1.9497 -0.0541
C -2.4713 3.0608 0.3113
H 2.4999 -4.7245 1.8800
H -0.2717 -2.7251 -0.6122
H 1.1171 -2.9305 -1.6652
H 2.2083 -0.8912 -0.4915
H -0.8150 -0.4366 -0.3250
H 1.6115 1.5122 -0.1510
H -0.0505 3.2336 0.1124
H -3.5047 2.7634 0.1690
H -2.3109 3.3282 1.3567
H -2.2521 3.9221 -0.3221

19
C#CC/C=C/C=C\OC conformer 3, 1.3 kJ/mol
C -3.0275 3.3422 -1.5538
C -2.1381 2.5586 -1.7713
C -1.0728 1.5856 -2.0240
C -1.1812 0.3769 -1.1389
C -0.1892 -0.0471 -0.3457
C -0.2817 -1.2220 0.4974
C 0.7061 -1.6544 1.2926
O 1.8907 -0.9998 1.3916
C 2.8788 -1.7074 2.1203
H -3.8054 4.0381 -1.3613
H -0.1033 2.0621 -1.8754
H -1.1239 1.2867 -3.0740
H -2.1222 -0.1613 -1.1642
H 0.7440 0.5035 -0.3191
H -1.2003 -1.7919 0.4991
H 0.6004 -2.5397 1.9088
H 3.7485 -1.0615 2.1776
H 2.5297 -1.9346 3.1289
H 3.1474 -2.6342 1.6113

19
C#CC/C=C/C=C\OC conformer 4, 9.1 kJ/mol
C 1.4601 2.8575 0.4450
C 1.9364 1.8711 -0.0580
C 2.5065 0.6723 -0.6675
C 1.5672 -0.5013 -0.7265
C 0.3049 -0.5003 -0.2795
C -0.5450 -1.6759 -0.3757
C -1.8181 -1.9176 -0.0098
O -2.7602 -1.1545 0.5834
C -2.4369 0.1774 0.9378
H 1.0555 3.7343 0.8858
H 2.8434 0.9187 -1.6776
H 3.4059 0.3908 -0.1143
H 1.9772 -1.4002 -1.1738
H -0.0693 0.4125 0.1575
H -0.0769 -2.5389 -0.8345
H -2.2287 -2.8989 -0.1996
H -3.3276 0.5848 1.4045
H -2.1849 0.7661 0.0558
H -1.6094 0.2020 1.6468